## Geometry and vibrations (calculated, gas phase, Å, at the energy minimum)

### CO[C@]1(N)[C@H](NC(C)=O)[C@H](Cc2ncsn2)[C@H]1Oc1nn[nH]n1, C11H16N8O3S

39
CO[C@]1(N)[C@H](NC(C)=O)[C@H](Cc2ncsn2)[C@H]1Oc1nn[nH]n1
H 0.6153 3.1210 -0.3622
H -0.9995 3.4916 -0.4370
O -3.6714 -0.9702 -1.3375
C -4.3441 -1.4551 0.9076
H -0.1666 0.5370 -2.1407
H -3.9700 -1.3059 1.9179
H -4.4153 -2.5198 0.7001
H 0.4593 -0.2126 0.7484
S 2.6512 -2.8700 -3.1768
H 5.6056 0.0870 1.0946
C 0.4188 0.4941 -0.0777
H 0.2577 3.3665 2.0077
O -1.0352 1.8129 1.5176
C -3.4712 -0.8175 -0.1444
N 2.6065 0.1802 1.6505
N 1.0792 -2.3852 -3.1218
H -5.3438 -1.0331 0.8277
C 0.8060 -2.0363 -1.8828
C 2.8790 -2.5800 -1.5157
H -1.2464 -1.6946 -2.2974
C -0.5333 -1.4974 -1.5013
N 4.6061 0.1790 1.0394
C 2.7289 0.5525 0.3575
C -0.6289 1.6005 0.1843
H -2.2953 1.2679 -1.2834
N -0.3075 2.7677 -0.5699
N 3.8282 -0.0592 2.0680
C -0.4484 -0.0047 -1.2388
O 1.7333 0.9155 -0.4405
C -0.0289 2.3703 2.3500
H -2.3880 0.1775 1.2946
H 3.8116 -2.7477 -0.9995
N -2.4370 -0.0678 0.3199
H -0.4592 2.4509 3.3433
N 1.7976 -2.1315 -0.9359
N 3.9843 0.5650 -0.0691
C -1.6550 0.7326 -0.5867
H -0.8744 -2.0074 -0.5991
H 0.8507 1.7262 2.3892

Vibrational wavenumbers, cm⁻¹: 22, 25, 36, 42, 49, 54, 70, 86, 89, 108, 121, 132, 166, 178, 203, 218, 236, 255, 282, 297, 328, 342, 361, 377, 404, 441, 480, 510, 517, 522, 559, 573, 581, 627, 643, 675, 697, 718, 727, 762, 766, 776, 814, 828, 842, 862, 876, 893, 918, 965, 970, 980, 1020, 1025, 1043, 1057, 1060, 1074, 1105, 1120, 1136, 1165, 1173, 1187, 1190, 1198, 1208, 1222, 1238, 1255, 1274, 1274, 1285, 1307, 1326, 1328, 1337, 1372, 1377, 1382, 1407, 1425, 1429, 1480, 1482, 1484, 1492, 1508, 1512, 1524, 1528, 1533, 1584, 1648, 1743, 3024, 3058, 3063, 3097, 3098, 3108, 3122, 3141, 3142, 3149, 3149, 3229, 3523, 3622, 3623, 3664
Zero-point energy: 8.204 eV
Entropy at 298.15 K (vibrations below 60 cm^-1 counted as 60): 658.6 J/(mol K)
Rotational constants (GHz): 0.291, 0.207, 0.140

### CO[C@]1(N)[C@H](NC(C)=O)[C@@H](Cc2ncsn2)[C@H]1Oc1nn[nH]n1, C11H16N8O3S

39
CO[C@]1(N)[C@H](NC(C)=O)[C@@H](Cc2ncsn2)[C@H]1Oc1nn[nH]n1
C -2.5241 -1.2913 0.1424
N -3.2061 -2.2942 0.7842
H -0.6917 -2.3282 0.0892
C 1.7786 1.3945 -4.3319
H -1.4074 -2.0440 -1.4911
N 1.7098 -1.7504 0.8419
H 1.6317 -1.6749 1.8456
O 0.2220 -0.3513 -3.8180
O 2.7755 0.3120 0.2062
H 2.2364 0.8700 -5.1677
S -4.4766 -0.1342 0.9349
N -2.5445 1.3342 3.7667
C -1.2149 -1.5897 -0.5157
N -2.1743 2.2907 2.9471
H 2.2949 1.3435 1.9447
H -0.8930 0.3822 -1.3194
C 0.2958 0.2186 0.5529
H 2.5337 1.9884 -3.8216
H 1.1868 -1.6716 -1.6614
H 3.3715 -0.0546 2.1652
C 1.1204 0.3793 -3.4322
H 2.5600 -2.2322 0.5858
N -3.0472 -0.0832 0.1197
H 2.3772 0.8611 -1.8623
H 0.4064 1.2992 0.5048
N -1.8475 0.2774 3.4269
C 1.6103 -0.4897 0.1844
H -2.5778 3.2105 2.9792
N 1.5800 0.3250 -2.1573
C 1.0650 -0.6684 -1.2547
C -0.3623 -0.3558 -0.7255
C -1.0776 0.6745 2.3909
O -0.2312 -0.1737 1.8164
C -4.3072 -1.7949 1.2754
H 1.0112 2.0526 -4.7322
N -1.2503 1.9442 2.0565
H 3.9797 1.4191 1.3901
H -5.0283 -2.3673 1.8376
C 3.1150 0.7727 1.5017

Vibrational wavenumbers, cm⁻¹: 20, 28, 33, 44, 54, 58, 66, 74, 88, 109, 120, 125, 159, 188, 203, 205, 232, 259, 280, 288, 304, 332, 374, 378, 392, 461, 469, 498, 506, 517, 544, 573, 620, 631, 641, 671, 681, 704, 720, 727, 760, 768, 817, 845, 848, 859, 875, 889, 955, 974, 984, 997, 1016, 1024, 1030, 1060, 1061, 1078, 1115, 1127, 1135, 1155, 1161, 1184, 1187, 1198, 1217, 1220, 1222, 1251, 1277, 1282, 1287, 1294, 1312, 1335, 1344, 1372, 1377, 1398, 1407, 1417, 1444, 1479, 1480, 1481, 1491, 1504, 1509, 1518, 1522, 1537, 1580, 1648, 1736, 3016, 3046, 3058, 3081, 3082, 3114, 3118, 3135, 3143, 3146, 3149, 3233, 3524, 3625, 3642, 3666
Zero-point energy: 8.195 eV
Entropy at 298.15 K (vibrations below 60 cm^-1 counted as 60): 661.8 J/(mol K)
Rotational constants (GHz): 0.355, 0.182, 0.149

### CO[C@]1(N)[C@@H](NC(C)=O)[C@H](Cc2ncsn2)[C@@H]1Oc1nn[nH]n1, C11H16N8O3S

39
CO[C@]1(N)[C@@H](NC(C)=O)[C@H](Cc2ncsn2)[C@@H]1Oc1nn[nH]n1
N 2.0569 0.7306 -3.4947
C -0.9750 -2.5855 3.9888
C 1.6304 1.1064 -2.2986
N 3.3839 2.2681 -2.5689
C 2.7077 -1.4991 0.8449
C -0.5123 -2.3853 2.5669
N 2.4132 2.0393 -1.7144
N 3.1433 1.4877 -3.5953
H 1.5526 0.3845 2.5625
H 0.3573 2.0841 -0.3349
O -0.0550 -3.2991 1.9023
H 3.7435 1.4663 -4.4007
H -0.1185 -1.6319 0.1622
N -2.4365 2.3138 -1.3489
H -4.8324 2.0621 -3.8564
H 3.5298 -1.9258 0.2796
H -1.5988 -0.7063 -1.7156
C 1.0497 0.1622 0.6051
H -0.9512 -0.3915 2.7029
H -0.1135 -2.8457 4.6006
H -1.4615 -1.7079 4.4090
N -0.6369 -1.1177 2.0837
N 1.2571 0.9557 1.7814
N -3.6653 0.8198 -2.6200
H 1.9588 -2.2707 1.0369
H 1.9709 1.6507 1.6003
C -2.7304 1.0664 -1.6464
H -1.4834 1.0333 0.7990
H 3.0972 -1.1257 1.7961
O 2.1805 -0.4462 0.0537
C 0.2684 1.0071 -0.4336
C -4.0916 1.9650 -3.0782
S -3.3456 3.2919 -2.3121
H -1.6629 -3.4265 4.0109
C -0.2153 -0.7334 0.7689
O 0.5176 0.6067 -1.7747
H -2.8310 -0.6875 -0.4720
C -2.0633 -0.0782 -0.9545
C -1.0382 0.3625 0.0643

Vibrational wavenumbers, cm⁻¹: 20, 26, 29, 38, 45, 50, 66, 72, 85, 116, 120, 146, 165, 179, 207, 213, 248, 254, 272, 294, 301, 349, 364, 376, 404, 464, 482, 507, 515, 558, 566, 590, 616, 618, 635, 642, 679, 708, 724, 732, 769, 798, 820, 846, 852, 859, 877, 908, 950, 970, 976, 987, 1010, 1027, 1054, 1060, 1068, 1081, 1108, 1134, 1158, 1165, 1173, 1187, 1188, 1209, 1216, 1229, 1236, 1246, 1276, 1285, 1291, 1296, 1307, 1325, 1354, 1372, 1377, 1392, 1404, 1410, 1448, 1471, 1480, 1486, 1496, 1510, 1513, 1525, 1525, 1553, 1592, 1650, 1745, 3007, 3049, 3057, 3079, 3082, 3099, 3116, 3138, 3140, 3149, 3151, 3232, 3498, 3590, 3640, 3669
Zero-point energy: 8.209 eV
Entropy at 298.15 K (vibrations below 60 cm^-1 counted as 60): 660.4 J/(mol K)
Rotational constants (GHz): 0.263, 0.191, 0.125

### CO[C@]1(N)[C@@H](NC(C)=O)[C@@H](Cc2ncsn2)[C@H]1Oc1nn[nH]n1, C11H16N8O3S

39
CO[C@]1(N)[C@@H](NC(C)=O)[C@@H](Cc2ncsn2)[C@H]1Oc1nn[nH]n1
H 0.3060 -1.5882 -0.6107
H -0.1790 -2.3066 0.9144
S 3.9450 -1.3608 1.9360
N 4.5929 1.7150 -0.0123
C 1.8215 -1.6273 0.8433
N -0.9294 0.2934 -1.9291
C -0.2259 -0.1694 0.9352
H -1.0038 2.9128 -2.5647
C 2.5050 1.4150 -0.1828
O 1.3734 0.9457 -0.6992
C -4.1609 -2.7464 0.0798
H -0.1004 -0.0537 2.0080
H -4.1378 -3.5802 0.7771
H 0.2518 1.9713 0.7115
H 4.3839 2.9169 1.6170
N -2.4573 -1.0227 -0.0423
C -1.1069 1.0000 -0.6895
C 3.8147 -2.4651 0.6456
H 4.6386 -3.0569 0.2785
N 3.6939 1.0927 -0.7356
N 2.6054 2.2202 0.8630
C -1.1642 3.2063 -1.5254
N 3.9259 2.3626 0.9148
H -1.8009 4.0848 -1.4993
H -2.1745 -1.4612 -0.9015
N 2.3588 -0.9340 1.8243
C -3.4508 -1.5729 0.7091
H -3.7247 -3.0533 -0.8684
H -0.1121 0.6121 -2.4308
H -5.2021 -2.4731 -0.0771
O -1.8335 2.1982 -0.7906
H -0.1985 3.4504 -1.0742
C 0.3801 -1.4789 0.4705
N 2.6083 -2.5112 0.1496
H -1.7490 0.4111 -2.5100
C 0.2079 1.0657 0.1117
H -2.2650 0.6473 1.1333
C -1.6770 0.0836 0.4153
O -3.7593 -1.1429 1.8056

Vibrational wavenumbers, cm⁻¹: 14, 21, 30, 41, 45, 59, 64, 68, 80, 111, 120, 136, 164, 187, 198, 218, 231, 257, 268, 298, 314, 349, 360, 377, 405, 461, 474, 507, 529, 548, 560, 583, 625, 635, 649, 676, 679, 708, 720, 751, 768, 811, 815, 848, 850, 870, 882, 886, 902, 955, 974, 982, 999, 1018, 1028, 1057, 1060, 1065, 1117, 1136, 1156, 1162, 1170, 1184, 1187, 1201, 1213, 1219, 1239, 1251, 1274, 1279, 1290, 1300, 1309, 1326, 1352, 1372, 1377, 1401, 1407, 1417, 1444, 1479, 1480, 1481, 1496, 1504, 1510, 1517, 1524, 1548, 1580, 1644, 1749, 3010, 3044, 3057, 3073, 3107, 3118, 3126, 3141, 3142, 3148, 3150, 3234, 3513, 3608, 3633, 3665
Zero-point energy: 8.205 eV
Entropy at 298.15 K (vibrations below 60 cm^-1 counted as 60): 660.8 J/(mol K)
Rotational constants (GHz): 0.372, 0.179, 0.136